# Computed enthalpies of isomers (isolated molecules, 298.15 K)

## C13H16O2 (±0.011 eV)

isomer	relative enthalpy (eV)
CC[C@@H](C=O)/C=C/c1ccc(OC)cc1	0.000
CC[C@@H](C=O)/C=C\c1ccc(OC)cc1	0.073

## C9H15NO (±0.009 eV)

isomer	relative enthalpy (eV)
C=CC/C=N/C(=O)CC(C)C	0.000
C=CC/C=N\C(=O)CC(C)C	0.047

## C6H9ClO4S (±0.01 eV)

isomer	relative enthalpy (eV)
CS(=O)(=O)[C@@H](O)/C=C/C(=O)CCl	0.000
CS(=O)(=O)[C@@H](O)/C=C\C(=O)CCl	0.034

## C11H9Cl (±0.02 eV)

isomer	relative enthalpy (eV)
C#Cc1cccc(/C=C/CCl)c1	0.000
C#C/C=C\Cc1ccc(Cl)cc1	0.067
C#CC/C=C/c1cccc(Cl)c1	0.089
C#CC/C=C/c1ccc(Cl)cc1	0.094
C#C[C@@H]1C[C@H]1c1ccc(Cl)cc1	0.428